Calculated bond strengths (isolated molecules, 298.15 K, ±0.03 eV)

**C#Cc1cccc(NC(=O)CF)c1**

| bond | radicals formed | bond dissociation enthalpy (eV) |
| --- | --- | --- |
| C-C | [C]#C + O=C(CF)Nc1c[c]ccc1 | 6.051 |
| C-H | [C]#Cc1cccc(NC(=O)CF)c1 + [H] (hydrogen atom) | 5.680 |
| C-H | C#Cc1[c]ccc(NC(=O)CF)c1 + [H] (hydrogen atom) | 4.975 |
| C-H | C#Cc1[c]c(NC(=O)CF)ccc1 + [H] (hydrogen atom) | 4.970 |
| C-N | C#Cc1c[c]ccc1 + [NH]C(=O)CF | 4.962 |
| C-H | C#Cc1cc[c]c(NC(=O)CF)c1 + [H] (hydrogen atom) | 4.936 |
| C-H | C#Cc1c[c]cc(NC(=O)CF)c1 + [H] (hydrogen atom) | 4.899 |
| C-F | C#Cc1cccc(NC([CH2])=O)c1 + [F] (fluorine atom) | 4.691 |
| N-H | C#Cc1cccc([N]C(=O)CF)c1 + [H] (hydrogen atom) | 4.375 |
| C-H | C#Cc1cccc(NC(=O)[CH]F)c1 + [H] (hydrogen atom) | 4.130 |
| C-C | C#Cc1cccc(N[C]=O)c1 + [CH2]F | 3.860 |
| C-N | C#Cc1cccc([NH])c1 + O=[C]CF | 3.794 |

**Nc1nc(Cl)c(O)nc1OC(F)(F)F**

| bond | radicals formed | bond dissociation enthalpy (eV) |
| --- | --- | --- |
| C-F | Nc1nc(Cl)c(O)nc1O[C](F)F + [F] (fluorine atom) | 5.496 |
| C-O | Nc1nc(Cl)[c]nc1OC(F)(F)F + [OH] (hydroxyl radical) | 4.938 |
| C-O | Nc1[c]nc(O)c(Cl)n1 + [O]C(F)(F)F | 4.721 |
| C-N | [NH2] (amino radical) + Oc1nc(OC(F)(F)F)[c]nc1Cl | 4.667 |
| C-Cl | Nc1n[c]c(O)nc1OC(F)(F)F + [Cl] (chlorine atom) | 4.043 |
| N-H | [NH]c1nc(Cl)c(O)nc1OC(F)(F)F + [H] (hydrogen atom) | 4.029 |
| O-H | Nc1nc(Cl)c([O])nc1OC(F)(F)F + [H] (hydrogen atom) | 3.565 |
| C-O | Nc1nc(Cl)c(O)nc1[O] + F[C](F)F | 2.862 |

**CC(=O)OC(F)COc1ccccc1**

| bond | radicals formed | bond dissociation enthalpy (eV) |
| --- | --- | --- |
| C-F | CC(=O)O[CH]COc1ccccc1 + [F] (fluorine atom) | 5.043 |
| C-H | CC(=O)OC(F)COc1cc[c]cc1 + [H] (hydrogen atom) | 4.933 |
| C-H | CC(=O)OC(F)COc1[c]cccc1 + [H] (hydrogen atom) | 4.887 |
| C-H | CC(=O)OC(F)COc1c[c]ccc1 + [H] (hydrogen atom) | 4.882 |
| C-H | CC(=O)O[C](F)COc1ccccc1 + [H] (hydrogen atom) | 4.414 |
| C-O | CC(=O)OC(F)C[O] + [c]1ccccc1 (phenyl radical) | 4.410 |
| C-H | [CH2]C(=O)OC(F)COc1ccccc1 + [H] (hydrogen atom) | 4.277 |
| C-H | CC(=O)OC(F)[CH]Oc1ccccc1 + [H] (hydrogen atom) | 4.228 |
| C-C | [CH3] (methyl radical) + O=[C]OC(F)COc1ccccc1 | 4.171 |
| C-O | C[C]=O (acetyl radical) + [O]C(F)COc1ccccc1 | 4.166 |
| C-O | CC([O])=O + F[CH]COc1ccccc1 | 4.105 |
| C-C | CC(=O)O[CH]F + [CH2]Oc1ccccc1 | 3.955 |
| C-O | [CH2]C(F)OC(C)=O + [O]c1ccccc1 (phenoxy radical) | 2.906 |